# Computed heats of reaction (isolated molecules, 298.15 K, ±0.03 eV)

reaction: type, ΔH (eV), Gibbs energy of reaction (eV), log10 K
COP(OC)OCC#N + C -> C#N + CCOP(OC)OC: exchange of groups with methane, 0.202, 0.175, -3.0
COP(OC)OCC#N + C -> CC#N + COP(OC)OC: exchange of groups with methane, -0.002, -0.084, 1.4
COP(OC)OCC(C)(C)C + ClCl -> COP(OC)OC(Cl)C(C)(C)C + Cl: chlorination of a saturated carbon, -1.424, -1.383, 23.4
COP(OC)OCC(C)(C)C + ClCl -> COP(OC)OCC(C)(C)CCl + Cl: chlorination of a saturated carbon, -1.286, -1.244, 21.0
COP(OC)OCC(C)=O + NO -> COP(OC)OCC(C)=NO + O: oxime formation, -0.475, -0.417, 7.1
COP(OC)OCC(C)=O + CO -> COP(OC)OCC(C)(O)OC: addition of methanol to the carbonyl group, -0.420, 0.197, -3.3
COP(OC)OCC(F)(F)F + C -> CC(F)(F)F + COP(OC)OC: exchange of groups with methane, 0.046, -0.050, 0.8
COP(OC)OCC(F)(F)F + C -> CCOP(OC)OC + FC(F)F: exchange of groups with methane, 0.259, 0.171, -2.9